Effects of one substituent (computed, isolated molecules, 298.15 K, ±0.03 eV):

Deprotonation enthalpy

substituent: molecule | product | deprotonation enthalpy (eV)
cyano: N#CCC(=O)C(=O)CCc1ccccc1 | N#C[CH-]C(=O)C(=O)CCc1ccccc1 | 14.150
2-thienyl: O=C(CCc1ccccc1)C(=O)Cc1cccs1 | O=C([CH-]c1cccs1)C(=O)CCc1ccccc1 | 14.532
acetamido: CC(=O)NCC(=O)C(=O)CCc1ccccc1 | CC(=O)N[CH-]C(=O)C(=O)CCc1ccccc1 | 14.706
dimethylamino: CN(C)CC(=O)C(=O)CCc1ccccc1 | CN(C)[CH-]C(=O)C(=O)CCc1ccccc1 | 15.075
aminomethyl: NCCC(=O)C(=O)CCc1ccccc1 | NC[CH-]C(=O)C(=O)CCc1ccccc1 | 15.178
H: CC(=O)C(=O)CCc1ccccc1 | [CH2-]C(=O)C(=O)CCc1ccccc1 | 15.264

Proton affinity

substituent: molecule | product | proton affinity (eV)
bromo: O=C(OCBr)OCc1ccco1 | O=C(OCc1ccco1)[OH+]CBr | 7.594
H: COC(=O)OCc1ccco1 | C[OH+]C(=O)OCc1ccco1 | 7.780
dimethylphosphino: CP(C)COC(=O)OCc1ccco1 | CP(C)C[OH+]C(=O)OCc1ccco1 | 8.004
methylthio: CSCOC(=O)OCc1ccco1 | CSC[OH+]C(=O)OCc1ccco1 | 8.026
4-fluorophenyl: O=C(OCc1ccc(F)cc1)OCc1ccco1 | O=C(OCc1ccco1)[OH+]Cc1ccc(F)cc1 | 8.045
hydroxymethyl: O=C(OCCO)OCc1ccco1 | O=C(OCc1ccco1)[OH+]CCO | 8.121